Deprotonation enthalpies (calculated, isolated molecules, 298.15 K, ±0.5 kcal/mol)

CS(=O)(=O)CS(=O)(=O)NCCc1ccccc1:

ion formed,atom,deprotonation enthalpy (kcal/mol)
CS(=O)(=O)CS(=O)(=O)[N-]CCc1ccccc1,N,332.3
CS(=O)(=O)[CH-]S(=O)(=O)NCCc1ccccc1,C,335.5
[CH2-]S(=O)(=O)CS(=O)(=O)NCCc1ccccc1,C,352.4

CS(=O)(=O)CS(=O)(=O)NCCl:

ion formed,atom,deprotonation enthalpy (kcal/mol)
CS(=O)(=O)CS(=O)(=O)[N-]CCl,N,324.8
CS(=O)(=O)[CH-]S(=O)(=O)NCCl,C,333.7
[CH2-]S(=O)(=O)CS(=O)(=O)NCCl,C,350.4

CS(=O)(=O)CS(=O)(=O)NCF:

ion formed,atom,deprotonation enthalpy (kcal/mol)
CS(=O)(=O)CS(=O)(=O)[N-]CF,N,328.4
CS(=O)(=O)[CH-]S(=O)(=O)NCF,C,335.7
[CH2-]S(=O)(=O)CS(=O)(=O)NCF,C,351.4

CS(=O)(=O)CS(=O)(=O)NC[N+](=O)[O-]:

ion formed,atom,deprotonation enthalpy (kcal/mol)
CS(=O)(=O)CS(=O)(=O)[N-]C[N+](=O)[O-],N,321.1
CS(=O)(=O)[CH-]S(=O)(=O)NC[N+](=O)[O-],C,329.5
CS(=O)(=O)CS(=O)(=O)N[CH-][N+](=O)[O-],C,334.1
[CH2-]S(=O)(=O)CS(=O)(=O)NC[N+](=O)[O-],C,348.1